## Calculated bond strengths (gas phase, 298.15 K, ±0.5 kcal/mol)

### COC(O)CF

bond: radicals formed; bond dissociation enthalpy (kcal/mol)
C-O: [CH3] + [O]C(O)CF; 84.9
C-O: C[O] + O[CH]CF; 88.9
C-O: CO[CH]CF + [OH]; 97.3
C-C: CO[CH]O + [CH2]F; 90.0
C-F: [CH2]C(O)OC + [F]; 112.5
C-H: [CH2]OC(O)CF + [H]; 97.2
C-H: CO[C](O)CF + [H]; 95.7
O-H: COC([O])CF + [H]; 107.5
C-H: COC(O)[CH]F + [H]; 101.9

### COC(O)COC(C)=O

C-O: [CH3] + CC(=O)OCC([O])O; 85.7
C-O: C[O] + CC(=O)OC[CH]O; 86.4
C-O: CO[CH]COC(C)=O + [OH]; 98.9
C-C: CO[CH]O + [CH2]OC(C)=O; 89.2
C-O: [CH2]C(O)OC + CC([O])=O; 90.3
C-O: COC(O)C[O] + C[C]=O; 100.2
C-C: COC(O)CO[C]=O + [CH3]; 95.8
C-H: [CH2]OC(O)COC(C)=O + [H]; 97.9
C-H: CO[C](O)COC(C)=O + [H]; 94.1
O-H: COC([O])COC(C)=O + [H]; 107.7
C-H: COC(O)[CH]OC(C)=O + [H]; 101.2
C-H: [CH2]C(=O)OCC(O)OC + [H]; 98.6

### COC(O)C[N+](=O)[O-]

C-O: [CH3] + [O]C(O)C[N+](=O)[O-]; 87.4
C-O: C[O] + O=[N+]([O-])C[CH]O; 88.4
C-O: CO[CH]C[N+](=O)[O-] + [OH]; 97.8
C-C: CO[CH]O + [CH2][N+](=O)[O-]; 89.5
C-H: [CH2]OC(O)C[N+](=O)[O-] + [H]; 97.9
C-H: CO[C](O)C[N+](=O)[O-] + [H]; 95.5
O-H: COC([O])C[N+](=O)[O-] + [H]; 108.8
C-H: COC(O)[CH][N+](=O)[O-] + [H]; 101.1
C-N: [CH2]C(O)OC + O=[N+][O-]; 62.2

### COC(O)Cc1ccc([N+](=O)[O-])cc1

C-O: [CH3] + [O]C(O)Cc1ccc([N+](=O)[O-])cc1; 84.8
C-O: C[O] + O=[N+]([O-])c1ccc(C[CH]O)cc1; 91.4
C-O: CO[CH]Cc1ccc([N+](=O)[O-])cc1 + [OH]; 99.4
C-C: CO[CH]O + [CH2]c1ccc([N+](=O)[O-])cc1; 77.4
C-C: [CH2]C(O)OC + O=[N+]([O-])c1cc[c]cc1; 105.8
C-H: [CH2]OC(O)Cc1ccc([N+](=O)[O-])cc1 + [H]; 97.4
C-H: CO[C](O)Cc1ccc([N+](=O)[O-])cc1 + [H]; 97.0
O-H: COC([O])Cc1ccc([N+](=O)[O-])cc1 + [H]; 107.1
C-H: COC(O)[CH]c1ccc([N+](=O)[O-])cc1 + [H]; 89.8
C-H: COC(O)Cc1[c]cc([N+](=O)[O-])cc1 + [H]; 113.4
C-H: COC(O)Cc1c[c]c([N+](=O)[O-])cc1 + [H]; 115.5
C-N: COC(O)Cc1cc[c]cc1 + O=[N+][O-]; 73.9

### COC(O)Cc1ccncc1

C-O: [CH3] + [O]C(O)Cc1ccncc1; 84.8
C-O: C[O] + O[CH]Cc1ccncc1; 91.5
C-O: CO[CH]Cc1ccncc1 + [OH]; 99.6
C-C: CO[CH]O + [CH2]c1ccncc1; 78.8
C-C: [CH2]C(O)OC + [c]1ccncc1; 104.5
C-H: [CH2]OC(O)Cc1ccncc1 + [H]; 98.2
C-H: CO[C](O)Cc1ccncc1 + [H]; 97.2
O-H: COC([O])Cc1ccncc1 + [H]; 107.1
C-H: COC(O)[CH]c1ccncc1 + [H]; 94.6
C-H: COC(O)Cc1[c]cncc1 + [H]; 113.7
C-H: COC(O)Cc1c[c]ncc1 + [H]; 107.2

### COCC(O)CC#N

C-O: [CH3] + N#CCC(O)C[O]; 85.2
C-O: C[O] + [CH2]C(O)CC#N; 88.1
C-C: [CH2]OC + N#CC[CH]O; 86.5
C-O: COC[CH]CC#N + [OH]; 98.5
C-C: COC[CH]O + [CH2]C#N; 80.7
C-C: [CH2]C(O)COC + [C]#N; 121.9
C-H: [CH2]OCC(O)CC#N + [H]; 97.4
C-H: CO[CH]C(O)CC#N + [H]; 96.9
C-H: COC[C](O)CC#N + [H]; 95.7
O-H: COCC([O])CC#N + [H]; 108.5
C-H: COCC(O)[CH]C#N + [H]; 94.6

### COCC(O)CC(N)=O

C-O: [CH3] + NC(=O)CC(O)C[O]; 83.4
C-O: C[O] + [CH2]C(O)CC(N)=O; 87.0
C-C: [CH2]OC + NC(=O)C[CH]O; 83.3
C-O: COC[CH]CC(N)=O + [OH]; 97.5
C-C: COC[CH]O + [CH2]C(N)=O; 85.5
C-C: [CH2]C(O)COC + N[C]=O; 89.9
C-N: COCC(O)C[C]=O + [NH2]; 100.7
C-H: [CH2]OCC(O)CC(N)=O + [H]; 96.6
C-H: CO[CH]C(O)CC(N)=O + [H]; 96.6
C-H: COC[C](O)CC(N)=O + [H]; 93.9
O-H: COCC([O])CC(N)=O + [H]; 109.3
C-H: COCC(O)[CH]C(N)=O + [H]; 97.0
N-H: COCC(O)CC([NH])=O + [H]; 114.2

### COCC(O)CC1CC1

C-O: [CH3] + [O]CC(O)CC1CC1; 84.0
C-O: C[O] + [CH2]C(O)CC1CC1; 87.8
C-C: [CH2]OC + O[CH]CC1CC1; 84.6
C-O: COC[CH]CC1CC1 + [OH]; 97.8
C-C: COC[CH]O + [CH2]C1CC1; 84.2
C-C: [CH2]C(O)COC + [CH]1CC1; 99.4
C-H: [CH2]OCC(O)CC1CC1 + [H]; 96.7
C-H: CO[CH]C(O)CC1CC1 + [H]; 97.0
C-H: COC[C](O)CC1CC1 + [H]; 94.5
O-H: COCC([O])CC1CC1 + [H]; 107.2
C-H: COCC(O)[CH]C1CC1 + [H]; 98.1
C-H: COCC(O)C[C]1CC1 + [H]; 106.5
C-H: COCC(O)CC1[CH]C1 + [H]; 108.7